Computed positions (Å), a molecule relaxed and distorted. Atoms in the order of the SMILES, hydrogens last

C=CCC(=O)/C=C\[C@H](O)c1ccc(F)cc1:

0.416 eV higher:
C1: at (2.906, -3.627, 3.030)
C2: at (1.668, -3.109, 3.017)
C3: at (0.768, -3.140, 1.831)
C4: at (0.174, -1.741, 1.486)
O5: at (0.400, -0.768, 2.196)
C6: at (-0.600, -1.658, 0.259)
C7: at (-0.879, -0.553, -0.421)
C8: at (-0.433, 0.845, -0.005)
O9: at (-1.160, 1.305, 1.156)
C10: at (-0.633, 1.851, -1.100)
C11: at (0.071, 1.691, -2.277)
C12: at (-0.101, 2.576, -3.365)
C13: at (-1.035, 3.593, -3.170)
F14: at (-1.226, 4.496, -4.246)
C15: at (-1.808, 3.751, -2.064)
C16: at (-1.558, 2.886, -1.016)
H17: at (3.501, -3.649, 3.904)
H18: at (3.324, -4.090, 2.098)
H19: at (1.235, -2.677, 3.909)
H20: at (-0.124, -3.767, 1.976)
H21: at (1.305, -3.517, 0.933)
H22: at (-0.915, -2.608, -0.186)
H23: at (-1.458, -0.586, -1.305)
H24: at (0.590, 0.807, 0.227)
H25: at (-0.808, 0.740, 1.877)
H26: at (0.786, 0.881, -2.396)
H27: at (0.429, 2.524, -4.269)
H28: at (-2.469, 4.622, -1.952)
H29: at (-2.102, 3.022, -0.045)

Relaxed:
C1: at (2.883, -3.649, 3.015)
C2: at (1.663, -3.120, 3.008)
C3: at (0.772, -3.113, 1.809)
C4: at (0.210, -1.748, 1.477)
O5: at (0.396, -0.786, 2.203)
C6: at (-0.594, -1.671, 0.238)
C7: at (-0.877, -0.534, -0.413)
C8: at (-0.434, 0.855, 0.008)
O9: at (-1.143, 1.284, 1.153)
C10: at (-0.646, 1.846, -1.109)
C11: at (0.075, 1.701, -2.293)
C12: at (-0.109, 2.577, -3.355)
C13: at (-1.027, 3.601, -3.208)
F14: at (-1.213, 4.455, -4.229)
C15: at (-1.755, 3.776, -2.047)
C16: at (-1.558, 2.888, -0.992)
H17: at (3.492, -3.643, 3.907)
H18: at (3.307, -4.102, 2.127)
H19: at (1.267, -2.660, 3.903)
H20: at (-0.093, -3.769, 1.962)
H21: at (1.290, -3.503, 0.930)
H22: at (-0.946, -2.613, -0.166)
H23: at (-1.474, -0.597, -1.316)
H24: at (0.638, 0.813, 0.235)
H25: at (-0.796, 0.734, 1.868)
H26: at (0.794, 0.897, -2.390)
H27: at (0.446, 2.480, -4.276)
H28: at (-2.459, 4.593, -1.976)
H29: at (-2.109, 3.005, -0.072)